# Computed proton affinities of N#Cc1ccc(C(O)(C#N)CBr)cc1 (isolated molecules, 298.15 K, from a machine-learned potential, ±0.03 eV)

ion formed                      atom  proton affinity (eV)
N#CC(O)(CBr)c1ccc(C#[NH+])cc1   N     8.258
N#Cc1ccc(C(O)(C#[NH+])CBr)cc1   N     7.988
N#Cc1ccc(C([OH2+])(C#N)CBr)cc1  O     7.461